# Geometry of C#C[C@]1(SC)CC[C@@H](C(C)(C)CNC(C)=O)N[C@H]2CCS[C@@H]21, C17H28N2OS2, computed (gas phase, Å, at the energy minimum)

50
C17H28N2OS2
N 1.288 2.987 1.653
H -1.437 -1.151 1.309
H 3.332 0.982 2.940
H 1.458 3.142 2.629
H 0.048 0.587 1.443
C 0.775 0.133 0.744
C -1.186 0.916 -2.368
C -1.283 -2.360 -0.468
H -0.702 5.377 1.684
H -1.494 1.917 -2.062
H -0.318 4.345 3.075
H 1.602 0.764 3.246
C -0.818 0.075 -1.153
H -0.856 -2.771 1.589
H 4.241 0.506 0.543
H -0.857 -4.139 -3.074
S -0.612 -4.058 -0.658
H 1.285 -1.900 0.202
N 0.471 0.517 -0.632
C -0.761 -1.914 0.921
C -2.742 -2.408 -0.418
H -0.310 1.001 -3.012
C 3.279 0.049 0.304
C 2.439 0.437 2.626
O -0.129 3.393 -0.066
H 2.618 -0.615 2.837
H -1.694 3.965 2.018
S -1.684 -1.543 -3.162
C -3.946 -2.431 -0.340
C -0.679 4.352 2.048
C 0.675 -1.381 0.943
H -1.110 -5.690 -2.254
H -1.626 0.194 -0.414
H 0.264 -1.667 -1.783
C 0.175 3.536 1.111
H 3.248 2.536 1.166
H 0.440 1.531 -0.667
H 1.095 -1.625 1.917
C 2.245 2.202 0.895
C -1.316 -4.623 -2.215
H 2.098 2.439 -0.157
H -2.391 -4.461 -2.224
C -0.773 -1.409 -1.580
H -5.006 -2.462 -0.286
H 3.362 -1.018 0.511
C -2.285 0.164 -3.090
H 3.081 0.177 -0.758
H -3.228 0.204 -2.545
H -2.445 0.512 -4.108
C 2.169 0.684 1.140

Rotational constants (GHz): 0.387, 0.162, 0.139